Computed positions (Å) and forces (eV/Å, ±0.009), distorted molecules. Atoms in the order of the SMILES, hydrogens last

**CC[C@H]1C[C@@H]1/C=C/Cl**

Energy above the relaxed shape: 1.644 eV

atom x y z Fx Fy Fz
C1 -1.495 2.159 0.154 -0.909 -1.750 -0.028
C2 -0.668 1.284 1.161 -6.609 0.829 0.800
C3 0.253 0.504 0.477 3.162 -5.792 -0.712
C4 0.738 -0.916 1.161 0.534 2.154 -2.005
C5 -0.151 -0.971 -0.056 4.145 2.436 -1.338
C6 0.386 -1.361 -1.432 4.559 -3.081 5.928
C7 1.545 -2.090 -1.587 -3.219 1.971 0.410
Cl8 2.158 -2.510 -3.100 0.431 -0.194 -0.638
H9 -0.881 2.800 -0.419 0.824 0.773 -0.528
H10 -2.292 2.742 0.602 0.056 0.125 0.359
H11 -2.006 1.480 -0.579 0.479 0.467 0.580
H12 -0.307 1.920 1.898 1.162 1.094 1.371
H13 -1.524 0.663 1.734 2.042 0.881 -1.164
H14 1.091 1.006 -0.002 -0.275 -0.251 -0.276
H15 1.841 -1.069 1.081 -1.267 -0.163 0.049
H16 0.276 -1.086 2.091 -0.249 -0.356 0.922
H17 -1.142 -1.150 0.074 -2.702 -0.635 0.552
H18 -0.004 -1.017 -2.233 -3.200 2.289 -5.212
H19 2.062 -2.375 -0.728 1.036 -0.797 0.929

**C/N=C(/COC(F)(F)F)Oc1ccccc1**

Energy above the relaxed shape: 8.535 eV

atom x y z Fx Fy Fz
C1 -3.229 -1.522 0.431 -13.887 0.220 -3.865
N2 -2.984 -0.233 0.391 5.244 4.702 -0.208
C3 -1.682 -0.058 0.180 -4.972 1.801 -0.320
C4 -1.139 1.308 0.160 -1.297 0.763 -0.534
O5 -0.602 1.660 -1.106 -5.508 -7.048 -0.106
C6 0.180 2.549 -1.250 5.499 6.234 2.716
F7 0.572 2.676 -2.447 0.173 0.631 -3.193
F8 1.316 2.423 -0.528 1.345 -1.097 0.771
F9 -0.229 3.744 -0.732 -1.137 0.667 -0.747
O10 -0.987 -1.085 -0.150 4.226 -1.558 -1.757
C11 0.507 -0.928 -0.069 -2.233 0.394 3.393
C12 0.777 -0.815 1.453 16.306 -2.426 -18.552
C13 2.291 -0.811 1.503 -3.945 0.078 0.251
C14 3.111 -0.948 0.331 4.463 1.144 7.808
C15 2.632 -1.011 -0.860 2.244 -0.336 -7.030
C16 1.393 -0.913 -1.264 -7.665 -0.463 6.279
H17 -4.463 -1.572 1.080 3.249 -0.227 -1.299
H18 -3.819 -1.896 -0.602 2.024 0.688 2.157
H19 -2.768 -2.224 0.830 5.013 -5.790 3.344
H20 -1.902 2.038 0.357 -0.485 -0.106 0.354
H21 -0.426 1.328 0.904 1.973 0.681 1.375
H22 0.196 -0.705 2.072 -10.725 1.752 11.439
H23 2.552 -0.681 2.541 1.397 -0.082 -0.179
H24 4.306 -0.851 0.536 -3.151 -0.517 -0.662
H25 3.164 -1.098 -1.803 1.695 -0.065 0.658
H26 0.787 -1.102 -2.087 0.157 -0.041 -2.090

**CC(=O)O/N=C\C(C)C**

Energy above the relaxed shape: 1.243 eV

atom x y z Fx Fy Fz
C1 0.391 -3.270 1.469 -0.797 4.038 -1.255
C2 -0.732 -2.622 0.595 5.419 2.078 1.941
O3 -1.687 -3.158 0.287 -4.920 -2.540 -1.622
O4 -0.546 -1.309 0.146 0.591 -0.759 0.628
N5 0.680 -0.733 0.627 -1.105 3.842 -1.849
C6 0.695 0.554 0.160 2.381 -6.301 3.293
C7 -0.200 1.215 -0.671 -3.307 1.718 -0.916
C8 0.455 1.671 -1.940 -0.344 1.474 1.164
C9 -0.690 2.476 0.087 -2.554 -0.773 2.375
H10 0.061 -4.202 1.709 -0.516 -2.595 0.464
H11 0.473 -2.632 2.341 0.177 -0.088 0.276
H12 1.307 -3.159 0.923 0.524 -0.460 -0.087
H13 1.601 0.993 0.495 0.666 0.727 0.164
H14 -1.070 0.562 -0.896 0.532 0.506 0.163
H15 1.322 2.247 -1.685 0.424 0.692 -0.007
H16 0.790 0.903 -2.513 0.847 -2.476 -1.672
H17 -0.237 2.242 -2.516 -0.353 0.590 -0.394
H18 0.086 3.132 0.434 0.677 0.315 -0.363
H19 -1.443 3.035 -0.502 0.558 -0.246 0.237
H20 -1.239 2.209 1.137 1.100 0.259 -2.540

**C[C@H](CCl)N=[N+]=[N-]**

Energy above the relaxed shape: 0.289 eV

atom x y z Fx Fy Fz
C1 1.437 -0.648 0.231 0.305 -0.309 0.125
C2 0.175 0.064 -0.193 -0.928 -0.694 -1.007
C3 -0.360 0.988 0.878 0.975 -0.721 1.091
Cl4 -1.769 1.899 0.397 -0.449 0.252 -0.274
N5 -0.861 -1.032 -0.474 -0.047 1.204 -0.784
N6 -1.670 -0.729 -1.410 5.466 -1.020 5.872
N7 -2.408 -0.653 -2.197 -4.516 0.649 -4.816
H8 1.833 -1.319 -0.551 -0.411 0.374 0.247
H9 1.217 -1.261 1.109 0.187 0.090 -0.030
H10 2.225 0.074 0.465 -0.152 -0.090 0.105
H11 0.368 0.631 -1.105 -0.114 0.018 -0.090
H12 0.417 1.696 1.203 -0.302 -0.216 -0.181
H13 -0.629 0.345 1.733 -0.015 0.465 -0.256

**C[C@H](CCS(C)(=O)=O)OS(=O)(=O)O**

Energy above the relaxed shape: 1.187 eV

atom x y z Fx Fy Fz
C1 -0.919 2.748 -0.731 1.629 -1.982 -0.315
C2 -0.275 1.352 -0.411 -1.871 1.494 1.705
C3 -0.788 0.831 1.040 1.911 2.209 -2.437
C4 -0.160 -0.494 1.321 0.596 -0.721 2.201
S5 -0.757 -1.841 0.346 -3.679 1.795 -0.082
C6 -0.172 -3.234 1.138 1.408 -2.234 2.157
O7 -0.215 -1.734 -1.000 0.337 -0.429 0.426
O8 -2.224 -1.821 0.485 2.208 -0.277 -0.425
O9 1.135 1.488 -0.354 0.565 -0.118 0.420
S10 2.040 0.957 -1.554 -2.823 4.952 -2.368
O11 3.285 1.622 -1.340 -0.905 -0.963 -0.699
O12 1.151 1.172 -2.745 3.063 -1.090 2.636
O13 2.194 -0.479 -1.212 -1.193 -3.730 -0.311
H14 -1.969 2.656 -0.767 -1.196 -0.051 -0.108
H15 -0.627 3.457 -0.012 0.286 0.837 1.130
H16 -0.519 3.079 -1.672 -0.056 0.077 -0.529
H17 -0.591 0.667 -1.174 0.088 -0.442 -0.323
H18 -0.478 1.638 1.776 -0.337 -1.245 -0.662
H19 -1.851 0.813 0.937 -0.702 -0.306 0.343
H20 -0.395 -0.755 2.386 0.127 -0.183 -0.874
H21 0.939 -0.516 1.253 -0.307 0.346 -0.173
H22 0.950 -3.232 1.154 -0.968 0.061 -0.142
H23 -0.509 -4.116 0.582 0.065 0.338 -0.136
H24 -0.529 -3.409 2.229 0.325 0.896 -1.928
H25 1.307 -0.994 -1.395 1.431 0.767 0.497

**O=[N+]([O-])[C@H](O)[C@@H](O)Cc1ccc(Cl)cc1**

Energy above the relaxed shape: 0.246 eV

atom x y z Fx Fy Fz
O1 -2.559 -0.917 -2.207 0.009 0.002 -0.012
N2 -1.884 -1.829 -1.780 -0.048 0.001 0.045
O3 -1.958 -3.002 -2.120 0.016 0.017 0.008
C4 -0.817 -1.474 -0.755 0.209 0.108 0.204
O5 -0.193 -2.631 -0.327 -0.007 0.010 -0.015
C6 -1.486 -0.774 0.420 -0.127 0.394 0.707
O7 -2.417 -1.644 1.018 -0.128 -0.106 -0.081
C8 -0.480 -0.255 1.488 3.229 -2.533 -4.336
C9 0.517 0.709 0.825 -0.681 0.052 0.683
C10 1.805 0.335 0.448 -0.130 -0.133 0.070
C11 2.675 1.247 -0.139 -0.005 -0.023 -0.045
C12 2.245 2.548 -0.353 0.004 0.023 -0.001
Cl13 3.321 3.692 -1.082 -0.008 -0.010 0.008
C14 0.967 2.948 0.011 -0.026 0.037 -0.032
C15 0.111 2.025 0.597 0.083 0.042 -0.051
H16 -0.145 -0.805 -1.295 -0.003 -0.013 -0.001
H17 -0.456 -3.329 -0.945 0.004 -0.011 0.003
H18 -2.053 0.071 0.032 -0.042 -0.038 -0.056
H19 -1.944 -2.448 1.257 0.007 0.018 0.005
H20 -0.979 0.148 2.258 -1.792 1.460 2.718
H21 0.112 -1.155 1.798 -0.595 0.716 0.154
H22 2.135 -0.682 0.615 0.021 -0.020 0.021
H23 3.675 0.955 -0.426 -0.024 0.002 0.009
H24 0.652 3.967 -0.160 0.009 0.005 -0.006
H25 -0.884 2.337 0.889 0.024 0.000 0.003